Isomers, calculated (isolated molecules, 298.15 K, from a machine-learned potential, ±0.2 kcal/mol)

**C5H8O4**

| isomer | relative enthalpy (kcal/mol) |
| --- | --- |
| COC(=O)[C@H]1O[C@@H]1CO | 0.0 |
| COC(=O)[C@H]1O[C@H]1CO | 1.8 |

**C10H12F3N3O3S3**

| isomer | relative enthalpy (kcal/mol) |
| --- | --- |
| C=C[C@H]1CC[C@H](S(=O)(=O)Nc2nncs2)[C@H](OC(F)(F)F)S1 | 0.0 |
| C=C[C@H]1CC[C@H](S(=O)(=O)Nc2nncs2)[C@@H](OC(F)(F)F)S1 | 2.7 |
| C=C[C@H]1CC[C@@H](S(=O)(=O)Nc2nncs2)[C@H](OC(F)(F)F)S1 | 3.5 |
| C=C[C@H]1CC[C@@H](S(=O)(=O)Nc2nncs2)[C@@H](OC(F)(F)F)S1 | 3.5 |

**C5H11NO**

| isomer | relative enthalpy (kcal/mol) |
| --- | --- |
| CCC/N=C/CO | 0.0 |
| CCC/N=C\CO | 7.1 |

**C6H8O4**

| isomer | relative enthalpy (kcal/mol) |
| --- | --- |
| O=C(O)CO/C=C\[C@H]1CO1 | 0.0 |
| O=C(O)CO/C=C/[C@H]1CO1 | 1.6 |

**C7H14BNO5S2**

| isomer | relative enthalpy (kcal/mol) |
| --- | --- |
| CS(=O)(=O)[C@H]1CS[C@H](C(=O)B(O)O)[C@@H]1CN | 0.0 |
| CS(=O)(=O)[C@H]1CS[C@@H](C(=O)B(O)O)[C@@H]1CN | 1.0 |
| CS(=O)(=O)[C@H]1CS[C@H](C(=O)B(O)O)[C@H]1CN | 2.4 |
| CS(=O)(=O)[C@H]1CS[C@@H](C(=O)B(O)O)[C@H]1CN | 3.8 |

**C15H24N6OS**

| isomer | relative enthalpy (kcal/mol) |
| --- | --- |
| CS[C@H]1CNCN[C@H]1C(=O)Cc1cc(NC2CCCC2)nnn1 | 0.0 |
| CS[C@H]1CNCN[C@@H]1C(=O)Cc1cc(NC2CCCC2)nnn1 | 4.4 |

**C9H9NO2S**

| isomer | relative enthalpy (kcal/mol) |
| --- | --- |
| O=[N+]([O-])c1cccc(/C=C/CS)c1 | 0.0 |
| O=[N+]([O-])c1cccc(/C=C\CS)c1 | 2.2 |

**C6H12O2**

| isomer | relative enthalpy (kcal/mol) |
| --- | --- |
| OCC/C=C\CCO | 0.0 |
| OCC/C=C/CCO | 1.5 |